# Calculated conformers (isolated molecules, atoms numbered as in the SMILES, hydrogens last, ±0.1 kcal/mol)

## NS(=O)(=O)c1n[nH]c(C(=O)[C@H]2C[C@@H]3CCS[C@@H]3S2)n1

conformer,shape,ΔE (kcal/mol)
1,H20-N1-S2-O3 -176°; N1-S2-C5-N6 -136°; N7-C8-C9-O10 -4°; C8-C9-C11-C12 173°,0.00
2,H20-N1-S2-O3 5°; N1-S2-C5-N6 -119°; N7-C8-C9-O10 -5°; C8-C9-C11-C12 172°,0.96
3,H20-N1-S2-O3 3°; N1-S2-C5-N6 -117°; N7-C8-C9-O10 -5°; C8-C9-C11-C12 165°,1.41
4,H20-N1-S2-O3 180°; N1-S2-C5-N6 -104°; N7-C8-C9-O10 11°; C8-C9-C11-C12 -41°,3.41

## O=C(Br)CCC(=O)CCl

conformer,shape,ΔE (kcal/mol)
1,O1-C2-C4-C5 2°; C2-C4-C5-C6 67°; C4-C5-C6-O7 20°; C5-C6-C8-Cl9 -39°,0.00
2,O1-C2-C4-C5 144°; C2-C4-C5-C6 -55°; C4-C5-C6-O7 -7°; C5-C6-C8-Cl9 33°,1.25
3,O1-C2-C4-C5 -1°; C2-C4-C5-C6 -180°; C4-C5-C6-O7 6°; C5-C6-C8-Cl9 -26°,1.39

15
O=C(Br)CCC(=O)CCl conformer 1, 0.00 kcal/mol
O -1.2373 -0.6212 1.7747
C -1.7018 -0.9957 0.7530
Br -3.0978 -2.3652 0.7353
C -1.3547 -0.5175 -0.6290
C -0.2489 0.5189 -0.5811
C 1.0549 -0.0913 -0.1199
O 1.2660 -1.2799 -0.1770
C 2.1074 0.8213 0.4736
Cl 2.2215 2.3804 -0.3771
H -2.2654 -0.1193 -1.0755
H -1.0628 -1.3893 -1.2123
H -0.5079 1.3542 0.0689
H -0.0845 0.9404 -1.5746
H 1.8377 1.0328 1.5071
H 3.0736 0.3313 0.4339

15
O=C(Br)CCC(=O)CCl conformer 2, 1.25 kcal/mol
O 1.1294 3.0352 0.2193
C 1.0335 1.9694 -0.2702
Br 0.3194 1.8131 -2.1184
C 1.4844 0.6529 0.3089
C 0.5981 -0.5403 0.0063
C -0.8272 -0.2918 0.4292
O -1.1476 0.6928 1.0535
C -1.9043 -1.2664 -0.0017
Cl -1.3388 -2.9484 -0.1196
H 1.5689 0.8218 1.3807
H 2.4842 0.4764 -0.0918
H 0.9681 -1.4176 0.5397
H 0.6115 -0.8041 -1.0513
H -2.7257 -1.2235 0.7045
H -2.2539 -0.9695 -0.9893

15
O=C(Br)CCC(=O)CCl conformer 3, 1.39 kcal/mol
O -2.7326 1.3049 0.1693
C -1.7956 1.8184 -0.3363
Br -1.9539 3.6018 -1.1409
C -0.4048 1.2704 -0.4655
C -0.2809 -0.0972 0.1774
C 1.1189 -0.6368 0.0470
O 2.0298 0.0114 -0.4141
C 1.4002 -2.0733 0.4540
Cl 0.2800 -2.7265 1.6687
H -0.1540 1.2463 -1.5264
H 0.2833 1.9894 -0.0222
H -0.9800 -0.8141 -0.2584
H -0.5412 -0.0614 1.2365
H 2.4103 -2.1343 0.8440
H 1.3206 -2.6990 -0.4331

## COC(=O)[C@H]1CN1c1ccco1

conformer,shape,ΔE (kcal/mol)
1,C1-O2-C3-O4 0°; O2-C3-C5-C6 160°; C6-N7-C8-C9 150°,0.00
2,C1-O2-C3-O4 -1°; O2-C3-C5-C6 163°; C6-N7-C8-C9 -46°,0.13
3,C1-O2-C3-O4 3°; O2-C3-C5-C6 -25°; C6-N7-C8-C9 149°,0.34

## CO[C@H](N)C(=O)NCC(N)=O

conformer,shape,ΔE (kcal/mol)
1,C1-O2-C3-N4 -67°; O2-C3-N4-H16 -71°; O2-C3-C5-O6 179°; C3-C5-N7-C8 177°; C5-N7-C8-C9 83°; hydrogen bond N10-H···O6 2.02 Å,0.00
2,C1-O2-C3-N4 -67°; O2-C3-N4-H16 -71°; O2-C3-C5-O6 171°; C3-C5-N7-C8 -178°; C5-N7-C8-C9 -82°; hydrogen bond N10-H···O6 2.03 Å,0.04
3,C1-O2-C3-N4 -155°; O2-C3-N4-H16 69°; O2-C3-C5-O6 -42°; C3-C5-N7-C8 179°; C5-N7-C8-C9 -82°; hydrogen bond N10-H···O6 2.03 Å,1.29
4,C1-O2-C3-N4 -156°; O2-C3-N4-H16 67°; O2-C3-C5-O6 -38°; C3-C5-N7-C8 179°; C5-N7-C8-C9 -82°; hydrogen bond N10-H···O6 2.03 Å,1.30
5,C1-O2-C3-N4 -68°; O2-C3-N4-H16 174°; O2-C3-C5-O6 168°; C3-C5-N7-C8 -180°; C5-N7-C8-C9 -177°,1.71

## CC/C=C\OCS(C)(=O)=O

conformer,shape,ΔE (kcal/mol)
1,C1-C2-C3-C4 -114°; C3-C4-O5-C6 171°; C4-O5-C6-S7 -79°; O5-C6-S7-C8 -53°,0.00
2,C1-C2-C3-C4 -116°; C3-C4-O5-C6 179°; C4-O5-C6-S7 81°; O5-C6-S7-C8 54°,0.01
3,C1-C2-C3-C4 -120°; C3-C4-O5-C6 -175°; C4-O5-C6-S7 81°; O5-C6-S7-C8 55°,0.03
4,C1-C2-C3-C4 0°; C3-C4-O5-C6 -177°; C4-O5-C6-S7 81°; O5-C6-S7-C8 54°,2.26
5,C1-C2-C3-C4 -116°; C3-C4-O5-C6 -160°; C4-O5-C6-S7 -178°; O5-C6-S7-C8 57°,2.40

## C=CCC(=O)C(=O)C#CC

conformer,shape,ΔE (kcal/mol)
1,C1-C2-C3-C4 -128°; C2-C3-C4-O5 -6°; C3-C4-C6-O7 1°,0.00
2,C1-C2-C3-C4 -127°; C2-C3-C4-O5 -3°; C3-C4-C6-O7 1°,0.01
3,C1-C2-C3-C4 109°; C2-C3-C4-O5 -111°; C3-C4-C6-O7 8°,0.05
4,C1-C2-C3-C4 -105°; C2-C3-C4-O5 -97°; C3-C4-C6-O7 16°,0.12

18
C=CCC(=O)C(=O)C#CC conformer 1, 0.00 kcal/mol
C 2.2332 1.3292 -3.0738
C 1.6814 1.5805 -1.8893
C 1.7248 0.6254 -0.7421
C 0.3617 0.3515 -0.1597
O -0.6545 0.9095 -0.4945
C 0.3238 -0.7089 0.9550
O 1.3493 -1.2440 1.3196
C -0.9738 -0.9981 1.5087
C -2.0705 -1.2274 1.9608
C -3.3904 -1.5087 2.5049
H 2.7450 0.3960 -3.2692
H 2.1881 2.0493 -3.8774
H 1.1627 2.5159 -1.7229
H 2.3410 1.0101 0.0770
H 2.1820 -0.3245 -1.0223
H -3.8596 -2.3129 1.9412
H -4.0249 -0.6278 2.4380
H -3.3194 -1.8151 3.5460

18
C=CCC(=O)C(=O)C#CC conformer 2, 0.01 kcal/mol
C 2.8782 -2.5168 -1.2718
C 1.8806 -2.2786 -0.4239
C 0.5667 -1.7017 -0.8365
C 0.1840 -0.4884 -0.0280
O 0.8219 -0.0487 0.8969
C -1.1368 0.1859 -0.4392
O -1.7988 -0.2769 -1.3439
C -1.5096 1.3584 0.3092
C -1.8107 2.3426 0.9421
C -2.1767 3.5257 1.7059
H 3.8106 -2.9436 -0.9335
H 2.7875 -2.2893 -2.3258
H 2.0024 -2.5018 0.6284
H -0.2456 -2.4255 -0.7160
H 0.5559 -1.4334 -1.8940
H -2.5120 3.2364 2.7003
H -1.3183 4.1851 1.8149
H -2.9794 4.0706 1.2147

18
C=CCC(=O)C(=O)C#CC conformer 3, 0.05 kcal/mol
C -1.0670 2.8169 2.0309
C -0.4840 1.6199 2.0330
C -1.2371 0.3384 1.8064
C -0.8944 -0.2542 0.4610
O -1.6617 -0.3184 -0.4676
C 0.5367 -0.8012 0.3127
O 1.2620 -0.8727 1.2828
C 0.9219 -1.2176 -1.0103
C 1.2292 -1.5428 -2.1323
C 1.6040 -1.9379 -3.4815
H -2.1319 2.9237 1.8724
H -0.4936 3.7174 2.1946
H 0.5833 1.5320 2.1913
H -2.3106 0.5118 1.8186
H -0.9696 -0.3841 2.5789
H 2.5428 -1.4672 -3.7657
H 0.8349 -1.6469 -4.1929
H 1.7351 -3.0171 -3.5325

18
C=CCC(=O)C(=O)C#CC conformer 4, 0.12 kcal/mol
C -0.2742 0.2866 -3.2321
C 0.4119 -0.6428 -2.5704
C -0.2198 -1.6431 -1.6392
C 0.0901 -1.2318 -0.2213
O 0.9959 -1.6801 0.4381
C -0.8252 -0.1438 0.3729
O -1.8835 0.1212 -0.1565
C -0.3529 0.4844 1.5797
C 0.0711 1.0088 2.5822
C 0.5781 1.6412 3.7909
H 0.2248 0.9966 -3.8752
H -1.3495 0.3580 -3.1408
H 1.4911 -0.6863 -2.6567
H 0.1977 -2.6363 -1.7914
H -1.2973 -1.6569 -1.7865
H -0.2401 2.0222 4.3978
H 1.1523 0.9289 4.3791
H 1.2293 2.4733 3.5295